**Isomers of C12H21N3O3S2, computed (isolated molecules, 298.15 K, from a machine-learned potential, ±0.013 eV)**

| isomer | ΔH relative to the lowest isomer listed (eV) |
| --- | --- |
| O=S(=O)(N[C@H]1O[C@H]2NCC[C@H]12)[C@@H]1C[C@@H]2CCNC[C@@H]2S1 | 1.721 |
| O=S(=O)(N[C@H]1O[C@H]2NCC[C@@H]12)[C@@H]1C[C@H]2CCNC[C@H]2S1 | 0.004 |
| O=S(=O)(N[C@H]1O[C@H]2NCC[C@@H]12)[C@H]1C[C@H]2CCNC[C@H]2S1 | 0.180 |
| O=S(=O)(N[C@H]1O[C@H]2NCC[C@@H]12)[C@@H]1C[C@H]2CCNC[C@@H]2S1 | 0.000 |